Calculated conformers (isolated molecules, atoms numbered as in the SMILES, hydrogens last, ±0.4 kJ/mol)

C1CC[C@]23NCC[C@H]2SCC[C@@H]3C1

| conformer | shape | relative energy (kJ/mol) |
| --- | --- | --- |
| 1 | N5 on C4 axial; C8 on C4 equatorial; C11 on C12 axial; C3 on C4 axial; N5 on C4 equatorial; C7 on C8 axial; C13 on C12 equatorial | 0.00 |
| 2 | differs in other angles | 18.21 |
| 3 | differs in other angles | 21.35 |
| 4 | differs in other angles | 31.24 |

C1CC[C@]23NCC[C@@H]2SCC[C@H]3C1

| conformer | shape | relative energy (kJ/mol) |
| --- | --- | --- |
| 1 | differs in other angles | 0.00 |
| 2 | differs in other angles | 10.46 |

C1CC[C@]23NCC[C@@H]2SCC[C@@H]3C1

| conformer | shape | relative energy (kJ/mol) |
| --- | --- | --- |
| 1 | N5 on C4 axial; C8 on C4 equatorial; C11 on C12 axial; C3 on C4 axial; N5 on C4 equatorial; C7 on C8 equatorial; C13 on C12 equatorial | 0.00 |
| 2 | N5 on C4 axial; C8 on C4 equatorial; C11 on C12 axial; C3 on C4 axial; N5 on C4 equatorial; C7 on C8 equatorial; C13 on C12 equatorial | 2.83 |
| 3 | differs in other angles | 28.08 |

COC(=O)[C@H]1CC[C@H](CN)[C@H](OC)C1

| conformer | shape | relative energy (kJ/mol) |
| --- | --- | --- |
| 1 | C1-O2-C3-O4 0°; O2-C3-C5-C6 159°; C7-C8-C9-N10 67°; C8-C9-N10-H26 71°; C8-C11-O12-C13 169°; C3 on C5 equatorial; C9 on C8 equatorial; O12 on C11 axial | 0.00 |
| 2 | C1-O2-C3-O4 0°; O2-C3-C5-C6 -62°; C7-C8-C9-N10 175°; C8-C9-N10-H26 -73°; C8-C11-O12-C13 156°; C3 on C5 equatorial; C9 on C8 equatorial; O12 on C11 axial | 0.56 |
| 3 | C1-O2-C3-O4 1°; O2-C3-C5-C6 72°; C7-C8-C9-N10 65°; C8-C9-N10-H26 -74°; C8-C11-O12-C13 164°; C3 on C5 equatorial; C9 on C8 equatorial; O12 on C11 axial | 0.93 |
| 4 | C1-O2-C3-O4 -1°; O2-C3-C5-C6 167°; C7-C8-C9-N10 -51°; C8-C9-N10-H26 -47°; C8-C11-O12-C13 172°; C3 on C5 equatorial; C9 on C8 equatorial; O12 on C11 axial; hydrogen bond N10-H···O12 2.22 Å | 1.18 |
| 5 | C1-O2-C3-O4 -1°; O2-C3-C5-C6 158°; C7-C8-C9-N10 -48°; C8-C9-N10-H26 -180°; C8-C11-O12-C13 172°; C3 on C5 equatorial; C9 on C8 equatorial; O12 on C11 axial; hydrogen bond N10-H···O12 2.22 Å | 1.49 |

COC(=O)[C@H]1CC[C@H](CN)[C@@H](OC)C1

| conformer | shape | relative energy (kJ/mol) |
| --- | --- | --- |
| 1 | C1-O2-C3-O4 -1°; O2-C3-C5-C6 166°; C7-C8-C9-N10 61°; C8-C9-N10-H26 -76°; C8-C11-O12-C13 -160°; C3 on C5 equatorial; C9 on C8 equatorial; O12 on C11 equatorial | 0.00 |
| 2 | C1-O2-C3-O4 -1°; O2-C3-C5-C6 165°; C7-C8-C9-N10 63°; C8-C9-N10-H26 -58°; C8-C11-O12-C13 -157°; C3 on C5 equatorial; C9 on C8 equatorial; O12 on C11 equatorial | 0.34 |
| 3 | C1-O2-C3-O4 0°; O2-C3-C5-C6 -57°; C7-C8-C9-N10 -62°; C8-C9-N10-H26 -164°; C8-C11-O12-C13 -153°; C3 on C5 equatorial; C9 on C8 equatorial; O12 on C11 equatorial | 0.58 |
| 4 | C1-O2-C3-O4 1°; O2-C3-C5-C6 69°; C7-C8-C9-N10 64°; C8-C9-N10-H26 -57°; C8-C11-O12-C13 -164°; C3 on C5 equatorial; C9 on C8 equatorial; O12 on C11 equatorial | 0.61 |
| 5 | C1-O2-C3-O4 0°; O2-C3-C5-C6 -52°; C7-C8-C9-N10 159°; C8-C9-N10-H26 -68°; C8-C11-O12-C13 -160°; C3 on C5 equatorial; C9 on C8 equatorial; O12 on C11 equatorial; hydrogen bond N10-H···O12 2.20 Å | 1.93 |

CC(=O)N[C@H]1C[C@H](C(F)(F)F)CCC1=O

| conformer | shape | relative energy (kJ/mol) |
| --- | --- | --- |
| 1 | C1-C2-N4-C5 172°; C2-N4-C5-C6 79°; C6-C7-C8-F9 57° | 0.00 |
| 2 | C1-C2-N4-C5 172°; C2-N4-C5-C6 78°; C6-C7-C8-F9 -59° | 7.97 |
| 3 | C1-C2-N4-C5 173°; C2-N4-C5-C6 79°; C6-C7-C8-F9 56° | 8.23 |
| 4 | C1-C2-N4-C5 172°; C2-N4-C5-C6 79°; C6-C7-C8-F9 180° | 8.73 |
| 5 | C1-C2-N4-C5 170°; C2-N4-C5-C6 78°; C6-C7-C8-F9 -178° | 12.31 |